Calculated positions (Å) and forces (kJ/mol/Å, ±0.9), one bond to hydrogen stretched or pressed. Atoms in the order of the SMILES, hydrogens last

molecule,bond,relaxed length (Å),length (Å),"force on H, away from its neighbour (kJ/mol/Å)",energy above the relaxed shape (kJ/mol)
C=C(C)c1nccc(B(O)O)n1,C3–H15,1.089,1.198,-256.0,15.5
OB(O)C[C@@H](O)[C@H](O)c1ccncc1,O3–H16,0.966,1.159,-463.4,56.6

C=C(C)c1nccc(B(O)O)n1

{"atoms": ["C", "C", "C", "C", "N", "C", "C", "C", "B", "O", "O", "N", "H", "H", "H", "H", "H", "H", "H", "H", "H"],
 "positions": [[1.422, 0.409, 2.276], [1.478, 0.938, 1.049], [2.466, 2.002, 0.677], [0.556, 0.476, -0.015], [0.732, 1.012, -1.23], [-0.088, 0.597, -2.196], [-1.086, -0.336, -1.975], [-1.207, -0.837, -0.681], [-2.289, -1.894, -0.233], [-3.17, -2.369, -1.148], [-2.313, -2.301, 1.058], [-0.382, -0.43, 0.296], [2.098, 0.744, 3.049], [0.705, -0.36, 2.52], [1.905, 2.987, 0.288], [3.083, 2.258, 1.535], [3.107, 1.669, -0.138], [0.068, 1.037, -3.174], [-1.748, -0.664, -2.761], [-3.782, -3.002, -0.768], [-1.608, -1.846, 1.535]],
 "forces": [[2.3, 2.3, 1.4], [-2.0, 8.6, -3.1], [-108.7, 184.4, -72.0], [-2.3, 0.0, -5.4], [-0.4, -2.9, 0.8], [2.4, 3.9, 0.0], [-0.9, -1.7, 2.0], [1.7, 1.7, 0.3], [1.0, -0.4, 2.6], [-1.3, -0.7, -0.9], [-0.9, -0.7, -2.3], [-0.3, 0.0, -0.3], [-1.0, 0.2, -0.7], [0.5, -0.3, -0.9], [120.6, -210.0, 83.0], [-4.2, 7.5, -1.2], [-5.8, 8.8, -3.8], [-0.6, -1.1, 0.9], [-1.1, -0.4, -1.1], [0.0, -0.1, -0.1], [0.9, 1.1, 1.1]]}

OB(O)C[C@@H](O)[C@H](O)c1ccncc1

{"atoms": ["O", "B", "O", "C", "C", "O", "C", "O", "C", "C", "C", "N", "C", "C", "H", "H", "H", "H", "H", "H", "H", "H", "H", "H", "H", "H"],
 "positions": [[-0.422, -3.146, 2.407], [0.529, -2.622, 1.583], [1.819, -3.018, 1.731], [0.058, -1.587, 0.48], [1.128, -0.611, 0.031], [2.265, -1.363, -0.39], [0.693, 0.286, -1.124], [1.86, 1.034, -1.459], [-0.459, 1.179, -0.748], [-0.261, 2.316, 0.03], [-1.362, 3.089, 0.377], [-2.615, 2.811, 0.009], [-2.793, 1.719, -0.739], [-1.759, 0.882, -1.14], [-0.041, -3.789, 3.01], [2.486, -2.52, 0.925], [-0.285, -2.156, -0.391], [-0.808, -1.038, 0.851], [1.415, 0.046, 0.861], [2.872, -0.74, -0.801], [0.404, -0.358, -1.96], [1.672, 1.574, -2.229], [0.731, 2.599, 0.35], [-1.233, 3.978, 0.982], [-3.812, 1.506, -1.034], [-1.969, 0.013, -1.749]],
 "forces": [[-9.9, -1.7, 4.3], [35.4, 4.5, -13.9], [272.3, 180.1, -300.7], [-6.3, 2.7, 0.3], [-19.0, 5.0, 8.7], [12.3, -10.2, -0.8], [1.1, -2.9, 0.6], [1.1, 0.6, -2.0], [0.1, -0.3, 1.0], [1.8, -1.6, -0.8], [-1.1, 3.1, 1.8], [0.7, -1.0, -0.5], [1.5, 1.4, 1.3], [1.2, -0.2, -0.6], [1.6, -0.2, -0.2], [-300.3, -177.5, 308.0], [-0.8, -0.2, -2.0], [1.1, 1.3, -2.0], [1.7, -1.7, 0.2], [7.2, 2.3, -1.8], [0.1, -0.1, -0.6], [1.1, -1.2, 1.3], [-0.8, -0.2, 0.0], [-0.1, -1.7, -1.3], [-1.6, -0.3, -0.6], [-0.1, -0.1, 0.4]]}